Conformers, computed (gas phase, atoms numbered as in the SMILES, hydrogens last, from a machine-learned potential, ±0.4 kJ/mol)

**CN[C@]1(Br)CCCC[C@H](S(N)(=O)=O)C1**

conformer: shape, ΔE (kJ/mol)
- 1: C1-N2-C3-Br4 -65°; C8-C9-S10-N11 175°; C9-S10-N11-H28 126°, 0.0
- 2: C1-N2-C3-Br4 59°; C8-C9-S10-N11 175°; C9-S10-N11-H28 125°, 3.4
- 3: C1-N2-C3-Br4 -65°; C8-C9-S10-N11 -63°; C9-S10-N11-H28 -122°, 3.8
- 4: C1-N2-C3-Br4 -64°; C8-C9-S10-N11 175°; C9-S10-N11-H28 -109°, 6.6
- 5: C1-N2-C3-Br4 65°; C8-C9-S10-N11 58°; C9-S10-N11-H28 115°, 6.7

**Nc1cc(CNCCCc2nnn[nH]2)ccc1C(=O)O**

- 1: H21-N1-C2-C3 27°; C3-C4-C5-N6 104°; C4-C5-N6-C7 -71°; C5-N6-C7-C8 97°; N6-C7-C8-C9 -175°; hydrogen bond N1-H···O19 1.94 Å, 0.0
- 2: H21-N1-C2-C3 170°; C3-C4-C5-N6 116°; C4-C5-N6-C7 -175°; C5-N6-C7-C8 -174°; N6-C7-C8-C9 89°; hydrogen bond N1-H···O19 1.94 Å; hydrogen bond N14-H···N6 1.82 Å, 1.3
- 3: H21-N1-C2-C3 170°; C3-C4-C5-N6 -116°; C4-C5-N6-C7 176°; C5-N6-C7-C8 175°; N6-C7-C8-C9 -84°; hydrogen bond N1-H···O19 1.93 Å; hydrogen bond N14-H···N6 1.85 Å, 1.4
- 4: H21-N1-C2-C3 17°; C3-C4-C5-N6 76°; C4-C5-N6-C7 57°; C5-N6-C7-C8 73°; N6-C7-C8-C9 74°; hydrogen bond N1-H···O19 1.94 Å; hydrogen bond N14-H···N6 1.90 Å, 4.1
- 5: H21-N1-C2-C3 33°; C3-C4-C5-N6 -59°; C4-C5-N6-C7 -64°; C5-N6-C7-C8 -168°; N6-C7-C8-C9 -48°; hydrogen bond N14-H···N6 2.01 Å, 5.8

**COC(=O)[C@H](O)CBr**

- 1: C1-O2-C3-O4 3°; O2-C3-C5-O6 -178°; C3-C5-O6-H13 -9°; C3-C5-C7-Br8 54°; hydrogen bond O6-H···O4 2.07 Å, 0.0
- 2: C1-O2-C3-O4 -2°; O2-C3-C5-O6 11°; C3-C5-O6-H13 -54°; C3-C5-C7-Br8 66°, 6.5
- 3: C1-O2-C3-O4 3°; O2-C3-C5-O6 -145°; C3-C5-O6-H13 -30°; C3-C5-C7-Br8 -66°; hydrogen bond O6-H···O4 2.18 Å, 6.8
- 4: C1-O2-C3-O4 0°; O2-C3-C5-O6 -178°; C3-C5-O6-H13 -1°; C3-C5-C7-Br8 -175°; hydrogen bond O6-H···O4 2.05 Å, 7.5

**O=C1N[C@H](c2ccc(C(F)(F)F)cc2)[C@H]1Cl**

- 1: N3-C4-C5-C6 -27°; C7-C8-C9-F10 39°, 0.0
- 2: N3-C4-C5-C6 -27°; C7-C8-C9-F10 4°, 0.1
- 3: N3-C4-C5-C6 147°; C7-C8-C9-F10 28°, 0.1

**CN(C)[C@H]1CC[C@H](COc2nnoc2C(F)F)CS1**

- 1: C1-N2-C4-C5 167°; C6-C7-C8-O9 174°; C7-C8-O9-C10 179°; C8-O9-C10-N11 -3°; O13-C14-C15-F16 -60°; N2 on C4 equatorial; C8 on C7 equatorial, 0.0
- 2: C1-N2-C4-C5 -64°; C6-C7-C8-O9 -180°; C7-C8-O9-C10 -69°; C8-O9-C10-N11 -26°; O13-C14-C15-F16 143°; N2 on C4 equatorial; C8 on C7 equatorial, 0.6
- 3: C1-N2-C4-C5 -64°; C6-C7-C8-O9 58°; C7-C8-O9-C10 73°; C8-O9-C10-N11 15°; O13-C14-C15-F16 59°; N2 on C4 equatorial; C8 on C7 equatorial, 1.2
- 4: C1-N2-C4-C5 -64°; C6-C7-C8-O9 176°; C7-C8-O9-C10 175°; C8-O9-C10-N11 6°; O13-C14-C15-F16 -151°; N2 on C4 equatorial; C8 on C7 equatorial, 1.9
- 5: C1-N2-C4-C5 -64°; C6-C7-C8-O9 -63°; C7-C8-O9-C10 180°; C8-O9-C10-N11 0°; O13-C14-C15-F16 -117°; N2 on C4 equatorial; C8 on C7 equatorial, 3.1

**N[C@H]1[C@H](N[C@@H](O)c2ncn[nH]2)[C@]2(Cl)CCO[C@H]2C[C@H]1O**

- 1: H21-N1-C2-C3 159°; C2-C3-N4-C5 52°; C3-N4-C5-O6 50°; N4-C5-O6-H27 -77°; N4-C5-C7-N8 42°; hydrogen bond N1-H···O20 2.26 Å; hydrogen bond O6-H···N1 1.91 Å, 0.0
- 2: H21-N1-C2-C3 77°; C2-C3-N4-C5 83°; C3-N4-C5-O6 65°; N4-C5-O6-H27 137°; N4-C5-C7-N8 -144°; N1 on C2 axial; N4 on C3 axial; Cl13 on C12 axial; C14 on C12 equatorial; O16 on C17 equatorial; O20 on C19 equatorial; hydrogen bond O6-H···N8 2.17 Å; hydrogen bond O20-H···N1 2.08 Å, 5.6
- 3: H21-N1-C2-C3 76°; C2-C3-N4-C5 127°; C3-N4-C5-O6 70°; N4-C5-O6-H27 144°; N4-C5-C7-N8 -149°; N1 on C2 axial; N4 on C3 axial; Cl13 on C12 axial; C14 on C12 equatorial; O16 on C17 equatorial; O20 on C19 equatorial; hydrogen bond O6-H···N8 2.19 Å; hydrogen bond O20-H···N1 2.08 Å, 7.1
- 4: H21-N1-C2-C3 164°; C2-C3-N4-C5 147°; C3-N4-C5-O6 64°; N4-C5-O6-H27 -71°; N4-C5-C7-N8 43°; hydrogen bond O20-H···N1 2.13 Å, 16.3
- 5: H21-N1-C2-C3 79°; C2-C3-N4-C5 -46°; C3-N4-C5-O6 74°; N4-C5-O6-H27 145°; N4-C5-C7-N8 -153°; N1 on C2 axial; N4 on C3 axial; Cl13 on C12 axial; C14 on C12 equatorial; O16 on C17 equatorial; O20 on C19 equatorial; hydrogen bond O6-H···N8 2.21 Å; hydrogen bond O20-H···N1 2.05 Å, 21.1